Computed positions (Å) and forces (eV/Å, ±0.009), distorted molecules. Atoms in the order of the SMILES, hydrogens last

C=C[C@@H](F)N/C=C/CCl

Energy above the relaxed shape: 0.304 eV

atom x y z Fx Fy Fz
C1 1.967 -3.117 -0.573 -3.009 3.343 -1.204
C2 1.993 -1.760 -0.370 0.212 -1.557 0.034
C3 0.884 -0.814 -0.823 1.598 0.112 -0.029
F4 -0.107 -1.484 -1.501 -0.291 -0.412 -0.154
N5 0.391 -0.097 0.280 0.088 -1.585 1.204
C6 -0.474 0.928 0.058 0.139 1.467 -1.374
C7 -1.411 1.391 0.853 -1.155 -0.104 1.204
C8 -2.231 2.588 0.568 -0.345 -0.205 0.720
Cl9 -1.832 3.906 1.759 -0.091 -0.057 -0.129
H10 1.091 -3.542 -1.120 0.954 0.318 0.576
H11 2.703 -3.743 -0.246 1.847 -1.423 0.813
H12 2.842 -1.288 0.173 -0.819 -0.322 -0.526
H13 1.299 -0.081 -1.524 -0.092 -0.124 -0.070
H14 0.135 -0.729 1.052 0.162 0.640 -0.471
H15 -0.300 1.514 -0.846 0.222 -0.400 -0.054
H16 -1.625 0.878 1.781 -0.035 -0.017 0.135
H17 -2.024 2.997 -0.400 -0.032 0.180 -0.484
H18 -3.312 2.402 0.708 0.646 0.149 -0.188

Bond to hydrogen, length, relaxed length, force on H away from its neighbour:
C1–H10 1.117 1.080 -1.151
C1–H11 1.020 1.079 2.467
C2–H12 1.113 1.082 -1.018
C3–H13 1.096 1.092 -0.073
N5–H14 1.030 1.008 -0.786
C6–H15 1.091 1.084 -0.135
C7–H16 1.082 1.083 0.131
C8–H17 1.071 1.086 0.500
C8–H18 1.106 1.086 -0.680

O=C(O)Cc1cc(C2CCC2)on1

Energy above the relaxed shape: 8.770 eV

atom x y z Fx Fy Fz
O1 -2.951 -2.141 0.815 -1.659 1.453 1.227
C2 -3.571 -1.211 1.422 10.016 -5.213 -5.694
O3 -4.702 -1.259 1.741 -11.486 -2.346 2.613
C4 -2.866 -0.067 1.753 2.952 7.539 -0.964
C5 -1.513 0.391 0.927 -1.361 -16.202 6.586
C6 -0.338 -0.565 0.635 -1.604 -2.699 1.694
C7 0.553 0.018 -0.160 -21.349 7.145 10.115
C8 1.629 -0.140 -0.581 18.807 1.710 -10.537
C9 2.888 0.837 -0.386 -0.189 0.907 5.224
C10 3.396 0.621 -1.730 1.889 -0.387 -3.896
C11 1.873 0.177 -2.185 5.018 4.035 8.161
O12 -0.014 1.444 -0.131 -0.814 -0.462 -1.540
N13 -1.462 1.384 0.385 3.586 12.549 -6.431
H14 -5.156 -2.160 1.517 1.500 2.170 0.371
H15 -2.617 -0.007 2.777 0.449 -0.425 1.290
H16 -3.470 0.913 1.657 0.366 -1.615 -0.019
H17 -0.264 -1.650 0.990 -0.409 1.808 -0.565
H18 1.905 -1.065 -0.469 1.969 -5.227 0.711
H19 3.622 0.671 0.564 -1.705 -0.113 -2.168
H20 2.442 1.852 -0.125 0.610 -1.044 -0.955
H21 3.877 1.560 -2.295 -1.173 -2.046 1.221
H22 4.236 -0.260 -1.835 -2.320 1.955 0.378
H23 1.784 -0.473 -2.832 -0.977 -6.821 -5.999
H24 1.410 1.025 -2.422 -2.115 3.331 -0.825

Bond to hydrogen, length, relaxed length, force on H away from its neighbour:
O3–H14 1.033 0.966 -2.631
C4–H15 1.056 1.093 1.333
C4–H16 1.155 1.088 -1.560
C6–H17 1.144 1.074 -1.917
C8–H18 0.972 1.089 5.617
C9–H19 1.212 1.087 -2.717
C9–H20 1.139 1.088 -1.388
C10–H21 1.197 1.087 -2.653
C10–H22 1.222 1.089 -3.037
C11–H23 0.921 1.086 9.118
C11–H24 0.995 1.088 4.020